# Bonds broken and formed, computed (isolated molecules, 298.15 K, bond dissociation enthalpies in kJ/mol, ±2 kJ/mol)

Brc1nccc(C2CC2)n1 + hydrogen sulfide (S) -> mercaptocyclopropane (SC1CC1) + Brc1ncccn1: ΔH 54 kJ/mol
  broken: C-C in Brc1nccc(C2CC2)n1 473, S-H in hydrogen sulfide (S) 380
  formed: C-S in mercaptocyclopropane (SC1CC1) 349, C-H in Brc1ncccn1 450

O=CCOC(=O)C(O)[N+](=O)[O-] + chloromethane (CCl) -> methane (C) + O=CCOC(=O)C(O)(Cl)[N+](=O)[O-]: ΔH 2 kJ/mol
  broken: H-C in O=CCOC(=O)C(O)[N+](=O)[O-] 380, C-Cl in chloromethane (CCl) 350
  formed: H-C in methane (C) 438, C-Cl in O=CCOC(=O)C(O)(Cl)[N+](=O)[O-] 290

FC(F)CC=CS + hydrogen chloride (Cl) -> FC(F)Cl + CC=CS: ΔH 46 kJ/mol
  broken: C-C in FC(F)CC=CS 329, Cl-H in hydrogen chloride (Cl) 431
  formed: C-Cl in FC(F)Cl 361, C-H in CC=CS 353

COC(=O)C(CO)CO + hydrogen bromide (Br) -> OCBr + COC(=O)CCO: ΔH 27 kJ/mol
  broken: C-C in COC(=O)C(CO)CO 352, Br-H in hydrogen bromide (Br) 365
  formed: C-Br in OCBr 287, C-H in COC(=O)CCO 403

N#Cn1nnc(Cl)n1 + hydrogen ([H][H]) -> Clc1nn[nH]n1 + hydrogen cyanide (C#N): ΔH -113 kJ/mol
  broken: N-C in N#Cn1nnc(Cl)n1 434, H-H in hydrogen ([H][H]) 435
  formed: N-H in Clc1nn[nH]n1 454, C-H in hydrogen cyanide (C#N) 528